Computed reaction energies (isolated molecules, 298.15 K, machine-learned potential, ±0.8 kcal/mol)

{"reaction": "CC(CCS(C)(=O)=O)OP(=O)(O)O + methane (C) -> CCCS(C)(=O)=O + CCOP(=O)(O)O", "delta_h_kcal_per_mol": 11.3, "delta_g_kcal_per_mol": 6.1}